Bonds broken and formed (computed, gas phase, 298.15 K, bond dissociation enthalpies in kcal/mol, ±0.5 kcal/mol)

CS(=O)(=O)CC(=NO)C1CC1 + hydrogen sulfide, S -> mercaptocyclopropane, SC1CC1 + CS(=O)(=O)CC=NO
Broken: C-C in CS(=O)(=O)CC(=NO)C1CC1 109.9, S-H in hydrogen sulfide, S 90.9
Formed: C-S in mercaptocyclopropane, SC1CC1 83.5, C-H in CS(=O)(=O)CC=NO 107.2
ΔH = 200.8 - 190.7 = 10.1 kcal/mol